Conformers (calculated, isolated molecules, atoms numbered as in the SMILES, hydrogens last, from a machine-learned potential, ±0.004 eV)

CC(C)[C@@H]1CN[C@@](CO)(P(C)C)[C@H]2CC[C@]12[N+](=O)[O-]:

conformer	shape	relative energy (eV)
1	C1-C2-C4-C5 -169°; N6-C7-C8-O9 -167°; C7-C8-O9-H33 -59°; N6-C7-P10-C11 64°; C15-C16-N17-O18 8°; hydrogen bond N6-H···O19 2.20 Å	0.000
2	C1-C2-C4-C5 -169°; N6-C7-C8-O9 -160°; C7-C8-O9-H33 177°; N6-C7-P10-C11 -160°; C15-C16-N17-O18 -169°; hydrogen bond N6-H···O18 2.20 Å	0.026
3	C1-C2-C4-C5 -170°; N6-C7-C8-O9 -165°; C7-C8-O9-H33 76°; N6-C7-P10-C11 -160°; C15-C16-N17-O18 -168°; hydrogen bond N6-H···O18 2.21 Å	0.063
4	C1-C2-C4-C5 -170°; N6-C7-C8-O9 53°; C7-C8-O9-H33 58°; N6-C7-P10-C11 151°; C15-C16-N17-O18 -143°	0.120
5	C1-C2-C4-C5 -69°; N6-C7-C8-O9 -160°; C7-C8-O9-H33 177°; N6-C7-P10-C11 -160°; C15-C16-N17-O18 -167°; hydrogen bond N6-H···O18 2.18 Å	0.133

CC(C)(C)[C@@]1(F)N[C@H]1F:

conformer	shape	relative energy (eV)
1	C1-C2-C5-F6 -179°	0.000
2	C1-C2-C5-F6 -47°	0.104